Reaction energies, calculated (gas phase, 298.15 K, from a machine-learned potential, ±0.6 kcal/mol)

reaction: type, ΔH (kcal/mol)
- O=C(O)Cc1sccc1Cl + Cl (hydrogen chloride) -> O=C(O)Cc1cccs1 (2-carboxymethylthiophene) + ClCl (chlorine): reverse of the chlorination of the aromatic ring, 28.8
- CC=O (acetaldehyde) + Cc1cccc(C#N)c1CN -> CC(=O)c1cccc(C#N)c1CN + C (methane): reverse of the exchange of groups with methane, -7.2
- CC(Cl)C(CF)OC#N -> C=CC(CF)OC#N + Cl (hydrogen chloride): reverse of the addition of hydrogen chloride to the C=C bond, 17.0